Conformers, calculated (gas phase, atoms numbered as in the SMILES, hydrogens last, machine-learned potential, ±0.1 kcal/mol):

C(#C[C@H]1C[C@@H]2OCC[C@@]2(C[C@@]23CCC[C@H]2CON3)S1)[C@H]1CCCO1

conformer: shape, energy above the lowest (kcal/mol)
- 1: C8-C9-C10-C11 51°; C9-C10-C11-C12 53°, 0.00
- 2: C8-C9-C10-C11 51°; C9-C10-C11-C12 52°, 0.54
- 3: C8-C9-C10-C11 51°; C9-C10-C11-C12 52°, 0.56
- 4: C8-C9-C10-C11 90°; C9-C10-C11-C12 98°, 0.98
- 5: C8-C9-C10-C11 89°; C9-C10-C11-C12 99°, 1.16

C(#C[C@@H]1CCCO1)[C@H]1C[C@H]2OCC[C@]2(C[C@]23CCC[C@H]2CON3)S1

- 1: C13-C14-C15-C16 -53°; C14-C15-C16-C17 -48°, 0.00
- 2: C13-C14-C15-C16 -52°; C14-C15-C16-C17 -48°, 0.03
- 3: C13-C14-C15-C16 -54°; C14-C15-C16-C17 -49°, 1.00
- 4: C13-C14-C15-C16 -83°; C14-C15-C16-C17 141°, 1.12
- 5: C13-C14-C15-C16 -83°; C14-C15-C16-C17 141°, 1.20

C(#C[C@@H]1CCCO1)[C@H]1C[C@H]2OCC[C@]2(C[C@]23CCC[C@@H]2CON3)S1

- 1: C13-C14-C15-C16 -53°; C14-C15-C16-C17 -53°, 0.00
- 2: C13-C14-C15-C16 -53°; C14-C15-C16-C17 -56°, 0.04
- 3: C13-C14-C15-C16 -54°; C14-C15-C16-C17 -55°, 0.38
- 4: C13-C14-C15-C16 -83°; C14-C15-C16-C17 -97°, 1.14
- 5: C13-C14-C15-C16 -83°; C14-C15-C16-C17 -98°, 1.21